Molecules relaxed and distorted, computed positions (Å). Atoms in the order of the SMILES, hydrogens last

C[S@](=O)CO[N+](=O)[O-]:

Relaxed:
atom x y z
C1 1.452 1.154 0.432
S2 -0.322 1.090 0.690
O3 -0.568 1.301 2.134
C4 -0.458 -0.720 0.490
O5 -0.095 -1.158 -0.810
N6 -1.149 -1.031 -1.771
O7 -2.208 -0.626 -1.378
O8 -0.797 -1.366 -2.861
H9 1.745 2.199 0.498
H10 1.686 0.760 -0.555
H11 1.936 0.577 1.217
H12 -1.477 -0.990 0.748
H13 0.255 -1.189 1.166

3.892 eV higher:
atom x y z
C1 1.585 1.091 0.490
S2 -0.350 1.285 0.656
O3 -0.512 1.380 2.092
C4 -0.470 -0.796 0.552
O5 -0.031 -0.972 -0.686
N6 -1.240 -1.163 -1.778
O7 -2.318 -0.598 -1.345
O8 -0.551 -1.292 -2.752
H9 1.619 2.217 0.632
H10 1.500 0.659 -0.562
H11 1.925 0.571 1.158
H12 -1.640 -0.941 0.652
H13 0.322 -1.120 1.180

CC(C)C[C@H](O)[C@H](O)[SiH3]:

0.297 eV higher:
atom x y z
C1 -0.393 0.850 2.435
C2 0.665 0.903 1.337
C3 1.356 2.252 1.320
C4 0.068 0.570 -0.018
C5 -0.532 -0.810 -0.173
O6 0.375 -1.852 0.033
C7 -1.142 -1.083 -1.540
O8 -1.915 -2.296 -1.508
Si9 0.071 -1.260 -3.003
H10 -0.859 -0.125 2.544
H11 0.072 1.054 3.372
H12 -1.186 1.571 2.236
H13 1.419 0.101 1.536
H14 2.102 2.285 0.586
H15 0.566 3.050 1.059
H16 1.802 2.504 2.274
H17 0.872 0.663 -0.765
H18 -0.701 1.336 -0.192
H19 -1.343 -0.934 0.536
H20 0.683 -1.848 0.915
H21 -1.860 -0.279 -1.719
H22 -1.292 -2.998 -1.148
H23 0.843 -2.504 -2.838
H24 -0.686 -1.226 -4.246
H25 1.067 -0.084 -3.047

Relaxed:
atom x y z
C1 -0.395 0.840 2.450
C2 0.655 0.883 1.345
C3 1.339 2.244 1.322
C4 0.066 0.578 -0.032
C5 -0.554 -0.802 -0.169
O6 0.406 -1.844 0.036
C7 -1.139 -1.063 -1.542
O8 -1.901 -2.279 -1.530
Si9 0.095 -1.210 -2.981
H10 -0.856 -0.142 2.551
H11 0.049 1.097 3.411
H12 -1.189 1.561 2.245
H13 1.423 0.133 1.562
H14 2.113 2.286 0.555
H15 0.612 3.031 1.108
H16 1.801 2.469 2.283
H17 0.850 0.687 -0.784
H18 -0.703 1.326 -0.256
H19 -1.371 -0.923 0.551
H20 0.669 -1.848 0.957
H21 -1.856 -0.271 -1.763
H22 -1.309 -2.960 -1.192
H23 0.814 -2.492 -2.870
H24 -0.689 -1.199 -4.230
H25 1.068 -0.098 -3.026

N#C[C@](N)(Cc1ccc([N+](=O)[O-])cc1)C(F)F:

Relaxed:
atom x y z
N1 2.276 2.311 -0.494
C2 1.453 2.053 0.276
C3 0.408 1.659 1.251
N4 0.841 0.625 2.171
C5 -0.856 1.202 0.498
C6 -0.645 -0.061 -0.291
C7 -0.132 -0.011 -1.587
C8 0.086 -1.175 -2.310
C9 -0.220 -2.389 -1.715
N10 0.004 -3.627 -2.473
O11 0.440 -3.523 -3.609
O12 -0.259 -4.684 -1.919
C13 -0.734 -2.477 -0.432
C14 -0.944 -1.301 0.277
C15 0.048 2.872 2.105
F16 -0.360 3.896 1.326
F17 1.138 3.286 2.791
H18 1.692 0.906 2.641
H19 1.034 -0.232 1.668
H20 -1.175 2.010 -0.159
H21 -1.630 1.042 1.250
H22 0.106 0.945 -2.035
H23 0.481 -1.155 -3.313
H24 -0.962 -3.444 -0.013
H25 -1.350 -1.347 1.278
H26 -0.737 2.621 2.817

0.485 eV higher:
atom x y z
N1 2.290 2.299 -0.505
C2 1.464 2.013 0.286
C3 0.407 1.681 1.256
N4 0.830 0.620 2.174
C5 -0.870 1.178 0.476
C6 -0.613 -0.084 -0.314
C7 -0.111 0.002 -1.627
C8 0.105 -1.188 -2.308
C9 -0.240 -2.381 -1.725
N10 -0.015 -3.675 -2.481
O11 0.433 -3.499 -3.618
O12 -0.260 -4.648 -1.913
C13 -0.734 -2.475 -0.426
C14 -0.943 -1.328 0.266
C15 0.025 2.849 2.094
F16 -0.397 3.881 1.331
F17 1.136 3.255 2.803
H18 1.693 0.911 2.634
H19 1.025 -0.245 1.646
H20 -1.139 2.011 -0.141
H21 -1.611 1.047 1.246
H22 0.131 0.948 -2.033
H23 0.481 -1.177 -3.339
H24 -0.961 -3.444 -0.051
H25 -1.355 -1.331 1.290
H26 -0.772 2.639 2.821

CC#C[C@H]1NC(=O)[C@H]1CN:

0.365 eV higher:
atom x y z
C1 1.001 1.813 2.757
C2 0.687 1.437 1.327
C3 0.405 1.158 0.213
C4 0.069 0.780 -1.147
N5 0.975 -0.042 -1.889
C6 0.152 -1.046 -2.133
O7 0.281 -2.133 -2.678
C8 -0.960 -0.404 -1.386
C9 -1.497 -1.136 -0.122
N10 -0.488 -1.840 0.602
H11 0.667 1.029 3.405
H12 2.079 1.955 2.852
H13 0.468 2.715 2.997
H14 -0.187 1.693 -1.691
H15 1.978 0.134 -2.177
H16 -1.776 -0.107 -2.009
H17 -2.222 -1.859 -0.462
H18 -2.000 -0.414 0.535
H19 -0.018 -2.548 0.065
H20 0.266 -1.215 0.954

Relaxed:
atom x y z
C1 1.006 1.814 2.718
C2 0.686 1.452 1.341
C3 0.424 1.140 0.205
C4 0.066 0.783 -1.163
N5 1.027 -0.056 -1.883
C6 0.159 -1.084 -2.128
O7 0.279 -2.136 -2.698
C8 -0.970 -0.376 -1.363
C9 -1.472 -1.120 -0.129
N10 -0.473 -1.840 0.644
H11 0.684 1.035 3.405
H12 2.078 1.955 2.838
H13 0.508 2.742 2.994
H14 -0.203 1.683 -1.717
H15 1.981 0.103 -2.160
H16 -1.798 -0.083 -2.007
H17 -2.227 -1.836 -0.455
H18 -1.972 -0.408 0.529
H19 -0.037 -2.555 0.075
H20 0.255 -1.212 0.955

C#C[C@H]1CCC=C1c1ccc([N+](=O)[O-])cc1:

Relaxed:
atom x y z
C1 -3.188 -0.842 -1.373
C2 -1.996 -0.904 -1.540
C3 -0.546 -0.960 -1.757
C4 -0.169 -0.683 -3.230
C5 0.093 0.828 -3.289
C6 0.492 1.146 -1.877
C7 0.165 0.168 -1.020
C8 0.373 0.153 0.431
C9 1.275 1.037 1.040
C10 1.471 1.030 2.409
C11 0.758 0.122 3.178
N12 0.958 0.109 4.630
O13 1.740 0.920 5.102
O14 0.328 -0.712 5.282
C15 -0.133 -0.776 2.615
C16 -0.319 -0.756 1.239
H17 -4.238 -0.789 -1.223
H18 -0.186 -1.940 -1.436
H19 0.755 -1.217 -3.451
H20 -0.938 -1.020 -3.920
H21 0.861 1.090 -4.016
H22 -0.810 1.383 -3.558
H23 0.941 2.088 -1.593
H24 1.843 1.725 0.431
H25 2.165 1.705 2.886
H26 -0.667 -1.467 3.248
H27 -1.027 -1.440 0.796

0.291 eV higher:
atom x y z
C1 -3.188 -0.842 -1.373
C2 -1.996 -0.904 -1.540
C3 -0.546 -0.960 -1.757
C4 -0.169 -0.683 -3.230
C5 0.093 0.828 -3.289
C6 0.492 1.146 -1.877
C7 0.165 0.168 -1.020
C8 0.373 0.153 0.431
C9 1.321 1.091 0.990
C10 1.471 1.030 2.409
C11 0.758 0.122 3.178
N12 0.958 0.109 4.630
O13 1.740 0.920 5.102
O14 0.328 -0.712 5.282
C15 -0.133 -0.776 2.615
C16 -0.319 -0.756 1.239
H17 -4.238 -0.789 -1.223
H18 -0.186 -1.940 -1.436
H19 0.755 -1.217 -3.451
H20 -0.938 -1.020 -3.920
H21 0.861 1.090 -4.016
H22 -0.810 1.383 -3.558
H23 0.941 2.088 -1.593
H24 1.843 1.725 0.431
H25 2.165 1.705 2.886
H26 -0.667 -1.467 3.248
H27 -1.027 -1.440 0.796

C=C(CO/C=C/c1ccc([N+](=O)[O-])cc1)C(C)=O:

Relaxed:
atom x y z
C1 -1.479 2.641 -3.144
C2 -1.330 2.808 -1.828
C3 -0.782 1.753 -0.916
O4 -0.498 0.587 -1.666
C5 -0.017 -0.463 -0.970
C6 0.248 -0.517 0.343
C7 0.776 -1.715 1.000
C8 0.613 -3.004 0.470
C9 1.148 -4.110 1.108
C10 1.841 -3.927 2.296
N11 2.403 -5.095 2.977
O12 2.224 -6.192 2.466
O13 3.019 -4.904 4.016
C14 2.005 -2.673 2.862
C15 1.468 -1.576 2.209
C16 -1.689 4.073 -1.131
C17 -2.263 5.220 -1.918
O18 -1.509 4.155 0.071
H19 -1.207 1.710 -3.618
H20 -1.874 3.430 -3.766
H21 0.127 2.120 -0.430
H22 -1.504 1.529 -0.127
H23 0.157 -1.302 -1.629
H24 0.116 0.356 0.967
H25 0.044 -3.147 -0.437
H26 1.027 -5.105 0.710
H27 2.546 -2.573 3.789
H28 1.594 -0.590 2.633
H29 -3.161 4.914 -2.452
H30 -2.502 6.025 -1.230
H31 -1.542 5.574 -2.654

0.277 eV higher:
atom x y z
C1 -1.479 2.641 -3.144
C2 -1.330 2.808 -1.828
C3 -0.782 1.753 -0.916
O4 -0.498 0.587 -1.666
C5 -0.017 -0.463 -0.970
C6 0.237 -0.448 0.393
C7 0.776 -1.715 1.000
C8 0.613 -3.004 0.470
C9 1.148 -4.110 1.108
C10 1.841 -3.927 2.296
N11 2.403 -5.095 2.977
O12 2.224 -6.192 2.466
O13 3.019 -4.904 4.016
C14 2.005 -2.673 2.862
C15 1.468 -1.576 2.209
C16 -1.689 4.073 -1.131
C17 -2.263 5.220 -1.918
O18 -1.509 4.155 0.071
H19 -1.207 1.710 -3.618
H20 -1.874 3.430 -3.766
H21 0.127 2.120 -0.430
H22 -1.504 1.529 -0.127
H23 0.157 -1.302 -1.629
H24 0.116 0.356 0.967
H25 0.044 -3.147 -0.437
H26 1.027 -5.105 0.710
H27 2.546 -2.573 3.789
H28 1.594 -0.590 2.633
H29 -3.161 4.914 -2.452
H30 -2.502 6.025 -1.230
H31 -1.542 5.574 -2.654